Enthalpies of homolysis of O=C(O)CC#CCCl (computed, isolated molecules, 298.15 K, from a machine-learned potential, ±1.9 kJ/mol):

bond: radicals formed | enthalpy of homolysis (kJ/mol)
C-C: [C]#CCC(=O)O + [CH2]Cl | 505.3
C-C: [CH2]C(=O)O + [C]#CCCl | 499.4
O-H: [O]C(=O)CC#CCCl + hydrogen atom ([H]) | 459.8
C-O: O=[C]CC#CCCl + hydroxyl radical ([OH]) | 456.5
C-H: O=C(O)CC#C[CH]Cl + hydrogen atom ([H]) | 365.4
C-H: O=C(O)[CH]C#CCCl + hydrogen atom ([H]) | 357.5
C-C: O=[C]O + [CH2]C#CCCl | 330.0
C-Cl: [CH2]C#CCC(=O)O + chlorine atom ([Cl]) | 294.0